**Electron affinities of radicals (computed, gas phase, 298.15 K, ±1.9 kJ/mol)**

radical,anion,electron affinity (kJ/mol)
CC(C[O])P(C)(C)=O,CC(C[O-])P(C)(C)=O,246
[CH2]C(=O)OC1CC1=O,[CH2-]C(=O)OC1CC1=O,213
CC(=O)O[C]1CC1=O,CC(=O)O[C-]1CC1=O,217
O=C([CH]C(F)(F)F)C=CBr,O=C(C=CBr)[CH-]C(F)(F)F,316
CC(C)C[N]CC#N,CC(C)C[N-]CC#N,155
CC(C)CN[CH]C#N,CC(C)CN[CH-]C#N,99
CN(C)C1[CH]C(=O)N(CO)C1,CN(C)C1[CH-]C(=O)N(CO)C1,187
CN(C)C1CC(=O)N(C[O])C1,CN(C)C1CC(=O)N(C[O-])C1,242
O=C1[CH]CC1CCO,O=C1[CH-]CC1CCO,226
O=C1CC[C]1CCO,O=C1CC[C-]1CCO,202
[O]CCC1CCC1=O,O=C1CCC1CC[O-],211